## Bond dissociation enthalpies (computed, gas phase, 298.15 K, machine-learned potential, ±0.5 kcal/mol)

### COC(O)CCC#N

bond: radicals formed | bond dissociation enthalpy (kcal/mol)
- C-O: methyl radical, [CH3] + N#CCCC([O])O | 84.1
- C-O: methoxy radical, C[O] + N#CCC[CH]O | 90.5
- C-O: CO[CH]CCC#N + hydroxyl radical, [OH] | 98.7
- C-C: CO[CH]O + [CH2]CC#N | 90.8
- C-C: [CH2]C(O)OC + [CH2]C#N | 84.9
- C-C: [CH2]CC(O)OC + [C]#N | 121.0
- C-H: [CH2]OC(O)CCC#N + hydrogen atom, [H] | 97.5
- C-H: CO[C](O)CCC#N + hydrogen atom, [H] | 96.4
- O-H: COC([O])CCC#N + hydrogen atom, [H] | 106.0
- C-H: COC(O)[CH]CC#N + hydrogen atom, [H] | 102.2
- C-H: COC(O)C[CH]C#N + hydrogen atom, [H] | 93.5

### COC(O)CCl

- C-O: methyl radical, [CH3] + [O]C(O)CCl | 86.0
- C-O: methoxy radical, C[O] + O[CH]CCl | 88.3
- C-O: CO[CH]CCl + hydroxyl radical, [OH] | 96.8
- C-C: CO[CH]O + [CH2]Cl | 87.6
- C-Cl: [CH2]C(O)OC + chlorine atom, [Cl] | 85.3
- C-H: [CH2]OC(O)CCl + hydrogen atom, [H] | 97.3
- C-H: CO[C](O)CCl + hydrogen atom, [H] | 94.9
- O-H: COC([O])CCl + hydrogen atom, [H] | 108.3
- C-H: COC(O)[CH]Cl + hydrogen atom, [H] | 100.0

### COC(O)CF

- C-O: methyl radical, [CH3] + [O]C(O)CF | 84.9
- C-O: methoxy radical, C[O] + O[CH]CF | 88.9
- C-O: CO[CH]CF + hydroxyl radical, [OH] | 97.3
- C-C: CO[CH]O + [CH2]F | 90.0
- C-F: [CH2]C(O)OC + fluorine atom, [F] | 112.5
- C-H: [CH2]OC(O)CF + hydrogen atom, [H] | 97.2
- C-H: CO[C](O)CF + hydrogen atom, [H] | 95.7
- O-H: COC([O])CF + hydrogen atom, [H] | 107.5
- C-H: COC(O)[CH]F + hydrogen atom, [H] | 101.9

### COC(O)COC(C)=O

- C-O: methyl radical, [CH3] + CC(=O)OCC([O])O | 85.7
- C-O: methoxy radical, C[O] + CC(=O)OC[CH]O | 86.4
- C-O: CO[CH]COC(C)=O + hydroxyl radical, [OH] | 98.9
- C-C: CO[CH]O + [CH2]OC(C)=O | 89.2
- C-O: [CH2]C(O)OC + CC([O])=O | 90.3
- C-O: COC(O)C[O] + acetyl radical, C[C]=O | 100.2
- C-C: COC(O)CO[C]=O + methyl radical, [CH3] | 95.8
- C-H: [CH2]OC(O)COC(C)=O + hydrogen atom, [H] | 97.9
- C-H: CO[C](O)COC(C)=O + hydrogen atom, [H] | 94.1
- O-H: COC([O])COC(C)=O + hydrogen atom, [H] | 107.7
- C-H: COC(O)[CH]OC(C)=O + hydrogen atom, [H] | 101.2
- C-H: [CH2]C(=O)OCC(O)OC + hydrogen atom, [H] | 98.6

### COC(O)C[N+](=O)[O-]

- C-O: methyl radical, [CH3] + [O]C(O)C[N+](=O)[O-] | 87.4
- C-O: methoxy radical, C[O] + O=[N+]([O-])C[CH]O | 88.4
- C-O: CO[CH]C[N+](=O)[O-] + hydroxyl radical, [OH] | 97.8
- C-C: CO[CH]O + [CH2][N+](=O)[O-] | 89.5
- C-H: [CH2]OC(O)C[N+](=O)[O-] + hydrogen atom, [H] | 97.9
- C-H: CO[C](O)C[N+](=O)[O-] + hydrogen atom, [H] | 95.5
- O-H: COC([O])C[N+](=O)[O-] + hydrogen atom, [H] | 108.8
- C-H: COC(O)[CH][N+](=O)[O-] + hydrogen atom, [H] | 101.1
- C-N: [CH2]C(O)OC + O=[N+][O-] | 62.2

### COCC(O)CC#N

- C-O: methyl radical, [CH3] + N#CCC(O)C[O] | 85.2
- C-O: methoxy radical, C[O] + [CH2]C(O)CC#N | 88.1
- C-C: [CH2]OC + N#CC[CH]O | 86.5
- C-O: COC[CH]CC#N + hydroxyl radical, [OH] | 98.5
- C-C: COC[CH]O + [CH2]C#N | 80.7
- C-C: [CH2]C(O)COC + [C]#N | 121.9
- C-H: [CH2]OCC(O)CC#N + hydrogen atom, [H] | 97.4
- C-H: CO[CH]C(O)CC#N + hydrogen atom, [H] | 96.9
- C-H: COC[C](O)CC#N + hydrogen atom, [H] | 95.7
- O-H: COCC([O])CC#N + hydrogen atom, [H] | 108.5
- C-H: COCC(O)[CH]C#N + hydrogen atom, [H] | 94.6